## Computed bond strengths (gas phase, 298.15 K, some bonds left out, ±0.5 kcal/mol)

### CC(N)(CO)C1CC1

bond: radicals formed, bond dissociation enthalpy (kcal/mol)
C-H: CC(N)(CO)C1[CH]C1 + [H], 108.6
C-H: CC(N)(CO)[C]1CC1 + [H], 105.9
O-H: CC(N)(C[O])C1CC1 + [H], 105.7
C-H: [CH2]C(N)(CO)C1CC1 + [H], 103.1
N-H: CC([NH])(CO)C1CC1 + [H], 101.5
C-O: [CH2]C(C)(N)C1CC1 + [OH], 96.8
C-H: CC(N)([CH]O)C1CC1 + [H], 94.7
C-C: C[C](N)CO + [CH]1CC1, 92.5
C-N: C[C](CO)C1CC1 + [NH2], 86.6
C-C: [CH3] + N[C](CO)C1CC1, 83.2
C-C: C[C](N)C1CC1 + [CH2]O, 80.4

### CC(=O)c1ccc([Si](C)(C)CC(N)=O)cc1

N-H: CC(=O)c1ccc([Si](C)(C)CC([NH])=O)cc1 + [H], 111.9
C-H: CC(=O)c1[c]cc([Si](C)(C)CC(N)=O)cc1 + [H], 111.4
C-H: CC(=O)c1c[c]c([Si](C)(C)CC(N)=O)cc1 + [H], 110.6
C-Si: CC(=O)c1cc[c]cc1 + C[Si](C)CC(N)=O, 103.9
C-H: [CH2][Si](C)(CC(N)=O)c1ccc(C(C)=O)cc1 + [H], 101.5
C-N: CC(=O)c1ccc([Si](C)(C)C[C]=O)cc1 + [NH2], 98.9
C-C: C[C]=O + C[Si](C)(CC(N)=O)c1cc[c]cc1, 97.6
C-H: CC(=O)c1ccc([Si](C)(C)[CH]C(N)=O)cc1 + [H], 96.7
C-H: [CH2]C(=O)c1ccc([Si](C)(C)CC(N)=O)cc1 + [H], 96.5
C-Si: CC(=O)c1ccc([Si](C)CC(N)=O)cc1 + [CH3], 91.6
C-Si: CC(=O)c1ccc([Si](C)C)cc1 + [CH2]C(N)=O, 89.3
C-C: [CH2][Si](C)(C)c1ccc(C(C)=O)cc1 + N[C]=O, 88.8
C-C: [CH3] + C[Si](C)(CC(N)=O)c1ccc([C]=O)cc1, 85.0

### CC(O[N+](=O)[O-])c1ccc(Cl)cc1

C-H: CC(O[N+](=O)[O-])c1c[c]c(Cl)cc1 + [H], 114.7
C-H: CC(O[N+](=O)[O-])c1[c]cc(Cl)cc1 + [H], 113.3
C-H: [CH2]C(O[N+](=O)[O-])c1ccc(Cl)cc1 + [H], 103.6
C-Cl: CC(O[N+](=O)[O-])c1cc[c]cc1 + [Cl], 96.9
C-C: [CH3] + O=[N+]([O-])O[CH]c1ccc(Cl)cc1, 79.9
C-O: C[CH]c1ccc(Cl)cc1 + [O][N+](=O)[O-], 71.6
N-O: CC([O])c1ccc(Cl)cc1 + O=[N+][O-], 42.3

### C=CC1CCCC1C

C-H: [CH]=CC1CCCC1C + [H], 111.1
C-H: C=[C]C1CCCC1C + [H], 107.9
C-H: [CH2]C1CCCC1C=C + [H], 101.7
C-C: [CH]=C + CC1[CH]CCC1, 98.2
C-H: C=CC1CC[CH]C1C + [H], 97.8
C-H: C=CC1[CH]CCC1C + [H], 96.6
C-H: C=CC1C[CH]CC1C + [H], 96.3
C-H: C=CC1CCC[C]1C + [H], 95.2
C-C: C=CC1[CH]CCC1 + [CH3], 87.2
C-H: C=C[C]1CCCC1C + [H], 82.1

### NCN1CCOC(C=O)C1

N-H: [NH]CN1CCOC(C=O)C1 + [H], 100.7
C-H: NCN1C[CH]OC(C=O)C1 + [H], 97.7
C-H: NCN1[CH]COC(C=O)C1 + [H], 93.1
C-H: NCN1[CH]C(C=O)OCC1 + [H], 93.0
C-H: N[CH]N1CCOC(C=O)C1 + [H], 92.6
C-H: NCN1CCOC([C]=O)C1 + [H], 90.2
C-N: [NH2] + [CH2]N1CCOC(C=O)C1, 81.4
C-C: NCN1C[CH]OCC1 + [CH]=O, 80.6
C-N: [CH2]N + O=CC1C[N]CCO1, 77.3

### O=C(NCBr)c1cccc(C2CC2)c1

C-C: O=C(NCBr)c1c[c]ccc1 + [CH]1CC1, 113.5
C-H: O=C(NCBr)c1c[c]cc(C2CC2)c1 + [H], 112.9
C-H: O=C(NCBr)c1cc[c]c(C2CC2)c1 + [H], 112.6
C-H: O=C(NCBr)c1[c]ccc(C2CC2)c1 + [H], 111.0
C-H: O=C(NCBr)c1[c]c(C2CC2)ccc1 + [H], 110.4
C-H: O=C(NCBr)c1cccc(C2[CH]C2)c1 + [H], 108.6
N-H: O=C([N]CBr)c1cccc(C2CC2)c1 + [H], 107.0
C-C: O=[C]NCBr + [c]1cccc(C2CC2)c1, 102.9
C-H: O=C(NCBr)c1cccc([C]2CC2)c1 + [H], 98.1
C-N: O=[C]c1cccc(C2CC2)c1 + [NH]CBr, 95.9
C-H: O=C(N[CH]Br)c1cccc(C2CC2)c1 + [H], 95.6
C-N: [NH]C(=O)c1cccc(C2CC2)c1 + [CH2]Br, 94.5
C-Br: [CH2]NC(=O)c1cccc(C2CC2)c1 + [Br], 63.9

### ClCBr

C-H: Cl[CH]Br + [H], 96.6
C-Cl: [Cl] + [CH2]Br, 79.5
C-Br: [CH2]Cl + [Br], 64.6